## Deprotonation enthalpies, calculated (gas phase, 298.15 K, machine-learned potential, ±0.02 eV)

### C#CC1CN(Br)CCO1

{"ion_formed": "[C-]#CC1CN(Br)CCO1", "atom": "C", "deprotonation_enthalpy_ev": 16.047}

### C#CC1CN(C#C)CCO1

{"ion_formed": "[C-]#CC1CN(C#C)CCO1", "atom": "C", "deprotonation_enthalpy_ev": 16.088}
{"ion_formed": "[C-]#CN1CCOC(C#C)C1", "atom": "C", "deprotonation_enthalpy_ev": 16.285}

### C#CC1CN(C#N)CCO1

{"ion_formed": "[C-]#CC1CN(C#N)CCO1", "atom": "C", "deprotonation_enthalpy_ev": 15.879}